**Computed electron affinities of radicals (isolated molecules, 298.15 K, from a machine-learned potential, ±2 kJ/mol)**

radical: anion, electron affinity (kJ/mol)
- [NH]c1cc(O)cc(Cc2ccccc2)c1: [NH-]c1cc(O)cc(Cc2ccccc2)c1, 177.9
- [NH]c1cc(O)cc(CO)c1: [NH-]c1cc(O)cc(CO)c1, 183.0
- [NH]c1cc(CO)cc(C(=O)O)c1: [NH-]c1cc(CO)cc(C(=O)O)c1, 207.9
- Nc1cc(O)cc(C[O])c1: Nc1cc(O)cc(C[O-])c1, 209.9
- Nc1cc([O])cc(Cc2ccccc2)c1: Nc1cc([O-])cc(Cc2ccccc2)c1, 221.9
- [NH]c1cc(S)cc(C(F)(F)F)c1: [NH-]c1cc(S)cc(C(F)(F)F)c1, 225.4
- Nc1cc(C[O])cc(C(=O)O)c1: Nc1cc(C[O-])cc(C(=O)O)c1, 228.1
- Nc1cc([O])cc(CO)c1: Nc1cc([O-])cc(CO)c1, 229.0
- [O]Cc1cc(Br)cc(C(=O)O)c1: O=C(O)c1cc(Br)cc(C[O-])c1, 251.4
- Nc1cc([S])cc(C(F)(F)F)c1: Nc1cc([S-])cc(C(F)(F)F)c1, 259.6
- O=C(O)c1cc([S])cc([N+](=O)[O-])c1: O=C(O)c1cc([S-])cc([N+](=O)[O-])c1, 307.8
- Nc1cc(CO)cc(C([O])=O)c1: Nc1cc(CO)cc(C(=O)[O-])c1, 353.2
- [O]C(=O)c1cc(Br)cc(CO)c1: O=C([O-])c1cc(Br)cc(CO)c1, 382.2
- [O]C(=O)c1cc(S)cc([N+](=O)[O-])c1: O=C([O-])c1cc(S)cc([N+](=O)[O-])c1, 407.4